Geometry, calculated (gas phase, Å, at the energy minimum)

20
C6H10F2O2
H 0.699 1.945 -0.035
H -1.439 -0.763 1.431
H -1.644 1.815 0.687
C 0.653 0.039 -1.046
C -1.199 0.983 0.138
H 2.394 -1.683 0.366
C 0.383 -0.857 0.192
H -0.855 -0.439 -2.138
H -0.225 1.975 -1.552
O 0.101 -0.511 -2.227
H -2.890 0.090 -0.299
F 1.384 -1.873 2.068
F 2.225 0.021 1.372
C 0.019 1.381 -0.674
H -0.170 0.355 1.913
O -2.151 0.452 -0.793
C -0.655 -0.109 1.053
H 1.720 0.137 -1.242
H 0.002 -1.814 -0.162
C 1.649 -1.144 0.949

Structure: O[C@@H]1C[C@H](O)[C@@H](C(F)F)C1

27
C11H13BrN2
C -0.403 -2.756 -1.036
N -0.363 1.733 0.210
H 2.365 0.094 1.672
C 0.027 3.129 0.121
H 0.027 3.498 -0.916
H -2.026 0.522 -0.190
H 1.028 3.258 0.532
C -0.201 -1.391 -1.261
C -0.615 -0.854 -2.527
C -1.724 1.564 -0.277
N -0.961 -0.429 -3.548
H 1.538 -0.847 2.910
C 0.755 -1.118 0.934
H 1.582 1.191 -0.240
C 0.554 -2.477 1.161
C -0.019 -3.280 0.182
H 0.501 1.120 -1.630
H 0.848 -2.914 2.105
C 0.574 0.913 -0.552
Br -0.276 -5.117 0.522
H -2.398 2.164 0.332
H -0.850 -3.376 -1.798
H -0.666 3.737 0.700
C 0.373 -0.557 -0.294
H 0.769 0.595 2.216
H -1.831 1.870 -1.328
C 1.391 -0.272 2.000

Structure: Cc1cc(Br)cc(C#N)c1CN(C)C